**Electron affinities of radicals, computed (gas phase, 298.15 K, machine-learned potential, ±2 kJ/mol)**

| radical | anion | electron affinity (kJ/mol) |
| --- | --- | --- |
| COC(=O)[C](N)Br | COC(=O)[C-](N)Br | 135 |
| CS(=O)(=O)[CH]C(N)CO | CS(=O)(=O)[CH-]C(N)CO | 237 |
| CS(=O)(=O)CC([NH])CO | CS(=O)(=O)CC([NH-])CO | 183 |
| CS(=O)(=O)CC(N)C[O] | CS(=O)(=O)CC(N)C[O-] | 271 |
| N[C](C(=O)O)C(=O)NC[N+](=O)[O-] | N[C-](C(=O)O)C(=O)NC[N+](=O)[O-] | 250 |
| NC(C([O])=O)C(=O)NC[N+](=O)[O-] | NC(C(=O)[O-])C(=O)NC[N+](=O)[O-] | 441 |
| NC(C(=O)O)C(=O)[N]C[N+](=O)[O-] | NC(C(=O)O)C(=O)[N-]C[N+](=O)[O-] | 431 |
| [O]C(=O)c1cccnc1C1CC1 | O=C([O-])c1cccnc1C1CC1 | 362 |
| [C]#CC=[N+]=[N-] | [C-]#CC=[N+]=[N-] | 255 |
| COC(=O)[CH]CCCCN | COC(=O)[CH-]CCCCN | 163 |
| COC(=O)CCCCC[NH] | COC(=O)CCCCC[NH-] | 80 |
| CCc1ccc(C(C)(C)C)cc1[S] | CCc1ccc(C(C)(C)C)cc1[S-] | 231 |
| CC#CC([NH])=O | CC#CC([NH-])=O | 290 |
| COc1cccc([S])c1 | COc1cccc([S-])c1 | 229 |
| [C]#Cc1c[nH]c2cc(CN)ccc12 | [C-]#Cc1c[nH]c2cc(CN)ccc12 | 268 |
| C#CC1=C[N]c2cc(CN)ccc21 | C#Cc1c[n-]c2cc(CN)ccc12 | 264 |
| C#Cc1c[nH]c2cc(C[NH])ccc12 | C#Cc1c[nH]c2cc(C[NH-])ccc12 | 110 |